## Tautomeric equilibria (calculated, isolated molecules, 298.15 K, ±0.4 kcal/mol)

tautomer A            tautomer B            ΔH (A to B) (kcal/mol)  ΔG (A to B) (kcal/mol)
CC(Cl)CC[N+](=O)[O-]  CC(Cl)CC=[N+]([O-])O  11.4                    11.1